# Reaction thermochemistry, calculated (isolated molecules, 298.15 K, machine-learned potential, ±2 kJ/mol)

reaction: type; heat of reaction (kJ/mol); Gibbs energy of reaction (kJ/mol)
- C=C(C)C(=N)CC(N)=O + water (O) ⇌ CC(C)(O)C(=N)CC(N)=O: addition of water to the C=C bond; -51.1; -0.5
- C=C(C)C(=N)CC(N)=O + water (O) ⇌ C=C(C)C(=N)CC(=O)O + ammonia (N): hydrolysis of the C(=O)-N bond; 13.8; 14.7
- C=C(C)C(=N)CC(N)=O + hydrogen ([H][H]) ⇌ C=C(C)C(N)CC(N)=O: hydrogenation of the C=N bond; -82.0; -43.2
- C=C(C)C(=N)CC(N)=O + hydrogen bromide (Br) ⇌ CC(CBr)C(=N)CC(N)=O: addition of hydrogen bromide to the C=C bond; -55.8; -9.2
- CC(O)C(=O)CC=O + hydrogen ([H][H]) ⇌ CC(O)C(O)CC=O: hydrogenation of the C=O bond; -77.3; -37.2
- CC(O)C(=O)CC=O ⇌ C=CC(=O)CC=O + water (O): loss of water; 52.0; 4.6
- CC(O)C(=O)CC=O + water (O) ⇌ CC(O)C(=O)CC(O)O: hydration of the carbonyl group; -44.5; 6.2
- CC(O)C(=O)CC=O + methylamine (CN) ⇌ CN=CCC(=O)C(C)O + water (O): imine formation with methylamine; -27.7; -19.8